Computed conformers (isolated molecules, atoms numbered as in the SMILES, hydrogens last, ±0.1 kcal/mol)

**CS[C@@H]1NC(=O)[C@H]1N(C)C**

conformer: shape | energy above the lowest (kcal/mol)
- 1: C1-S2-C3-N4 54°; C5-C7-N8-C9 -68° | 0.00
- 2: C1-S2-C3-N4 56°; C5-C7-N8-C9 47° | 0.94
- 3: C1-S2-C3-N4 -77°; C5-C7-N8-C9 -67° | 1.03
- 4: C1-S2-C3-N4 179°; C5-C7-N8-C9 38° | 1.47
- 5: C1-S2-C3-N4 -170°; C5-C7-N8-C9 177° | 1.94

**CS[C@@H]1NC(=O)[C@@H]1OC(F)(F)F**

- 1: C1-S2-C3-N4 44°; C5-C7-O8-C9 158°; C7-O8-C9-F10 53° | 0.00
- 2: C1-S2-C3-N4 -154°; C5-C7-O8-C9 160°; C7-O8-C9-F10 -65° | 1.78
- 3: C1-S2-C3-N4 -81°; C5-C7-O8-C9 155°; C7-O8-C9-F10 54° | 2.04

**CS[C@@H]1NC(=O)[C@H]1OC(F)(F)F**

- 1: C1-S2-C3-N4 56°; C5-C7-O8-C9 -172°; C7-O8-C9-F10 -179° | 0.00
- 2: C1-S2-C3-N4 -170°; C5-C7-O8-C9 -171°; C7-O8-C9-F10 61° | 0.34
- 3: C1-S2-C3-N4 -79°; C5-C7-O8-C9 -173°; C7-O8-C9-F10 -179° | 1.15

**CS[C@@H]1NC(=O)[C@@H]1c1ccncc1**

- 1: C1-S2-C3-N4 49°; C5-C7-C8-C9 18° | 0.00
- 2: C1-S2-C3-N4 -176°; C5-C7-C8-C9 -25° | 1.23
- 3: C1-S2-C3-N4 -75°; C5-C7-C8-C9 -176° | 1.56

**CS[C@@H]1NC(=O)[C@H]1c1ccncc1**

- 1: C1-S2-C3-N4 55°; C5-C7-C8-C9 153° | 0.00
- 2: C1-S2-C3-N4 -76°; C5-C7-C8-C9 150° | 0.92
- 3: C1-S2-C3-N4 -176°; C5-C7-C8-C9 27° | 1.27
- 4: C1-S2-C3-N4 180°; C5-C7-C8-C9 143° | 1.39

**C[Si](C)(C)[C@@H]1C(=O)N[C@@H]1CC#N**

- 1: C1-Si2-C5-C6 38°; N8-C9-C10-C11 65° | 0.00
- 2: C1-Si2-C5-C6 41°; N8-C9-C10-C11 178° | 0.52
- 3: C1-Si2-C5-C6 65°; N8-C9-C10-C11 -174° | 0.56
- 4: C1-Si2-C5-C6 148°; N8-C9-C10-C11 -45° | 2.10